## Conformers (calculated, isolated molecules, atoms numbered as in the SMILES, hydrogens last, from a machine-learned potential, ±0.004 eV)

### C[Si](C)(C)/C=N/COc1ccccc1

conformer: shape | relative energy (eV)
- 1: C1-Si2-C5-N6 124°; C5-N6-C7-O8 4°; N6-C7-O8-C9 81°; C7-O8-C9-C10 -9° | 0.000
- 2: C1-Si2-C5-N6 173°; C5-N6-C7-O8 4°; N6-C7-O8-C9 80°; C7-O8-C9-C10 173° | 0.015
- 3: C1-Si2-C5-N6 -109°; C5-N6-C7-O8 1°; N6-C7-O8-C9 179°; C7-O8-C9-C10 -179° | 0.080
- 4: C1-Si2-C5-N6 81°; C5-N6-C7-O8 120°; N6-C7-O8-C9 77°; C7-O8-C9-C10 169° | 0.120
- 5: C1-Si2-C5-N6 -173°; C5-N6-C7-O8 145°; N6-C7-O8-C9 -72°; C7-O8-C9-C10 177° | 0.141

### C[Si](C)(C)/C=N\COc1ccccc1

- 1: C1-Si2-C5-N6 39°; C5-N6-C7-O8 37°; N6-C7-O8-C9 81°; C7-O8-C9-C10 161° | 0.000
- 2: C1-Si2-C5-N6 37°; C5-N6-C7-O8 40°; N6-C7-O8-C9 79°; C7-O8-C9-C10 -16° | 0.002
- 3: C1-Si2-C5-N6 67°; C5-N6-C7-O8 -1°; N6-C7-O8-C9 180°; C7-O8-C9-C10 -179° | 0.035
- 4: C1-Si2-C5-N6 -168°; C5-N6-C7-O8 -162°; N6-C7-O8-C9 75°; C7-O8-C9-C10 -3° | 0.106
- 5: C1-Si2-C5-N6 45°; C5-N6-C7-O8 157°; N6-C7-O8-C9 75°; C7-O8-C9-C10 171° | 0.117

### C=CO[C@@H](/C=C/Cl)[C@H]1CO1

- 1: C1-C2-O3-C4 -8°; C2-O3-C4-C5 83°; O3-C4-C5-C6 3°; O3-C4-C8-C9 97° | 0.000
- 2: C1-C2-O3-C4 0°; C2-O3-C4-C5 78°; O3-C4-C5-C6 139°; O3-C4-C8-C9 94° | 0.027
- 3: C1-C2-O3-C4 -10°; C2-O3-C4-C5 84°; O3-C4-C5-C6 5°; O3-C4-C8-C9 -17° | 0.029
- 4: C1-C2-O3-C4 -3°; C2-O3-C4-C5 81°; O3-C4-C5-C6 -130°; O3-C4-C8-C9 -18° | 0.035
- 5: C1-C2-O3-C4 159°; C2-O3-C4-C5 161°; O3-C4-C5-C6 -3°; O3-C4-C8-C9 98° | 0.043